Calculated reaction thermochemistry (isolated molecules, 298.15 K, ±2 kJ/mol):

reaction: ΔH (kJ/mol)
CC#CC(Cl)CC=NO → CC#CC=CC=NO + hydrogen chloride (Cl): 23
CC#CC1CC=CCC1C=NO → CC#CC=CC=NO + 1,3-butadiene (C=CC=C): 139
CC#CC(O)CC=NO → CC#CC=CC=NO + water (O): 10
CC#CC(Br)CC=NO → CC#CC=CC=NO + hydrogen bromide (Br): 33
CC#CC=CCNO → CC#CC=CC=NO + hydrogen ([H][H]): 41
CC=CC=CC=NO → CC#CC=CC=NO + hydrogen ([H][H]): 172
CC#CC(Br)C(Br)C=NO → CC#CC=CC=NO + bromine (BrBr): 76
C=NO + CC#CC=CC → CC#CC=CC=NO + methane (C): -40
O=C(NCCl)C(O)Cl + hydrogen chloride (Cl) → O=C(CO)NCCl + chlorine (ClCl): 130
CC(=O)NCCl + methanol (CO) → O=C(CO)NCCl + methane (C): -29
O=C(CO)NCO + hydrogen chloride (Cl) → O=C(CO)NCCl + water (O): -3
O=C(CO)NC(Cl)Cl + hydrogen chloride (Cl) → O=C(CO)NCCl + chlorine (ClCl): 107
NCCl + O=C(O)CO → O=C(CO)NCCl + water (O): -9
ethanol (CCO) + O=CNCCl → O=C(CO)NCCl + methane (C): -43
COCC(C)N + carbon dioxide (O=C=O) → COCC(N)CC(=O)O: 22
NC(COCCl)CC(=O)O + hydrogen chloride (Cl) → COCC(N)CC(=O)O + chlorine (ClCl): 133
COCC(N)CC(=O)OC + water (O) → COCC(N)CC(=O)O + methanol (CO): 18
propionic acid (CCC(=O)O) + COCCN → COCC(N)CC(=O)O + methane (C): -30
CNC(=O)CC(N)COC + water (O) → COCC(N)CC(=O)O + methylamine (CN): 23
COCC(N)(Cl)CC(=O)O + hydrogen chloride (Cl) → COCC(N)CC(=O)O + chlorine (ClCl): 139
CCOC + NCCC(=O)O → COCC(N)CC(=O)O + methane (C): -27